Calculated geometry of C=C[C@H](O)[SiH3], C3H8OSi (isolated molecules, Å, at the energy minimum)

13
C=C[C@H](O)[SiH3]
C 0.1344 -1.7901 0.8916
H -1.5977 1.5011 0.8965
H -1.9146 1.1227 -1.4667
C -0.0019 -1.0885 -0.2342
H 0.9814 0.3678 -1.4134
H -0.2510 -2.7954 0.9680
C 0.4931 0.3082 -0.4319
Si -0.9507 1.5347 -0.4261
H 2.0821 0.0962 0.6723
H 0.6204 -1.3689 1.7605
H -0.5136 -1.5271 -1.0841
H -0.4608 2.8925 -0.7248
O 1.3789 0.7469 0.5922

Rotational constants (GHz): 6.196, 2.689, 2.158